Binding of pairs of molecules (computed, isolated molecules, best geometry found, against the relaxed molecules far apart, from a machine-learned potential, ±0.1 kcal/mol)

pair: interaction energy (kcal/mol)
S with c1ccncc1: -4.3
C#C[C@@H]1C=CC1 with Fc1ccccc1: -3.7
CC(C)[C@@H](O)S with Oc1ccccc1: -8.2
C#C with CBr: -2.3
CN(C)CCF with CCl: -4.4
CC(C)C=S with Nc1ccccc1: -5.9
N=CC=O with N: -5.4
C1CO1 with c1ccc2[nH]ccc2c1: -7.1
C=C=CC(=C)C with N: -2.4
CN(C)C with COC=O: -3.8
O=[N+]([O-])CO with Fc1ccccc1: -5.5
CC(C)/C=C/O with CNC: -9.9